## Conformers (calculated, gas phase, atoms numbered as in the SMILES, hydrogens last, machine-learned potential, ±0.004 eV)

### NC[C@H]1CS[C@@H]2CCC[C@]12[N+](=O)[O-]

conformer,shape,energy above the lowest (eV)
1,H14-N1-C2-C3 -161°; N1-C2-C3-C4 172°; C9-C10-N11-O12 158°,0.000
2,H14-N1-C2-C3 -75°; N1-C2-C3-C4 66°; C9-C10-N11-O12 -22°,0.038
3,H14-N1-C2-C3 -165°; N1-C2-C3-C4 67°; C9-C10-N11-O12 -66°,0.044
4,H14-N1-C2-C3 66°; N1-C2-C3-C4 172°; C9-C10-N11-O12 159°,0.054
5,H14-N1-C2-C3 -162°; N1-C2-C3-C4 174°; C9-C10-N11-O12 153°,0.062

### NC[C@H]1CS[C@@H]2CCC[C@@]12[N+](=O)[O-]

conformer,shape,energy above the lowest (eV)
1,H14-N1-C2-C3 66°; N1-C2-C3-C4 -62°; C9-C10-N11-O12 153°,0.000
2,H14-N1-C2-C3 72°; N1-C2-C3-C4 69°; C9-C10-N11-O12 -104°,0.064
3,H14-N1-C2-C3 -63°; N1-C2-C3-C4 175°; C9-C10-N11-O12 -102°,0.074
4,H14-N1-C2-C3 52°; N1-C2-C3-C4 -58°; C9-C10-N11-O12 152°,0.102
5,H14-N1-C2-C3 -80°; N1-C2-C3-C4 67°; C9-C10-N11-O12 -108°,0.109

### CC(=O)N[C@H]1CC[C@H]([C@H](C)CNS(=O)(=O)C2CCCC2)S1

conformer,shape,energy above the lowest (eV)
1,C1-C2-N4-C5 176°; C2-N4-C5-C6 120°; C7-C8-C9-C10 -177°; C8-C9-C11-N12 63°; C9-C11-N12-S13 -134°,0.000
2,C1-C2-N4-C5 176°; C2-N4-C5-C6 127°; C7-C8-C9-C10 71°; C8-C9-C11-N12 -163°; C9-C11-N12-S13 -158°,0.046
3,C1-C2-N4-C5 175°; C2-N4-C5-C6 80°; C7-C8-C9-C10 74°; C8-C9-C11-N12 -170°; C9-C11-N12-S13 -163°,0.067
4,C1-C2-N4-C5 175°; C2-N4-C5-C6 80°; C7-C8-C9-C10 72°; C8-C9-C11-N12 -170°; C9-C11-N12-S13 -157°,0.080
5,C1-C2-N4-C5 171°; C2-N4-C5-C6 138°; C7-C8-C9-C10 71°; C8-C9-C11-N12 -163°; C9-C11-N12-S13 -152°,0.091

### CC(C)[C@H]1C(=O)NC(=O)[C@H]1[S@](C)=O

conformer,shape,energy above the lowest (eV)
1,C1-C2-C4-C5 -50°; C8-C10-S11-C12 -69°,0.000
2,C1-C2-C4-C5 -46°; C8-C10-S11-C12 -72°,0.083
3,C1-C2-C4-C5 168°; C8-C10-S11-C12 -64°,0.127